Geometry, computed (gas phase, Å, at the energy minimum)

O=C(N[C@@H]1CCCc2ccc3c(c21)CCC3)c1ccccc1, C20H21NO

Rotational constants (GHz): 0.440, 0.185, 0.155

43
O=C(N[C@@H]1CCCc2ccc3c(c21)CCC3)c1ccccc1 C20H21NO
H 0.251 0.508 -2.070
C -2.639 -3.278 1.689
H -2.652 -3.237 2.769
H -0.565 4.750 1.675
C -3.424 -4.207 1.015
H -4.033 -4.957 -0.902
C 2.818 2.246 1.177
C 1.252 1.127 -0.282
H -1.415 1.818 -1.193
H 3.829 2.350 1.550
H -1.504 4.092 -0.429
C 0.250 1.962 0.216
C -0.729 3.682 1.541
O -1.268 -1.287 -2.430
C 3.686 0.413 -0.308
C 1.817 3.077 1.666
H -1.737 1.180 0.407
H 1.793 -1.423 -2.534
C 0.893 0.074 -1.304
C -1.217 1.977 -0.134
H -1.257 -1.659 1.516
C 2.556 1.272 0.208
H 2.046 3.823 2.415
C -2.625 -3.353 -1.091
H 2.512 0.175 -2.703
C -1.821 -2.432 -0.421
C 2.114 -0.542 -1.979
C -1.838 -2.393 0.973
C -1.667 3.361 0.364
H -2.613 -3.352 -2.171
C 3.191 -0.872 -0.957
H 4.253 0.985 -1.049
H 4.375 0.197 0.509
H -4.042 -4.896 1.572
H -2.720 3.392 0.637
C -0.992 -1.507 -1.260
C 0.526 2.932 1.174
H 0.279 -1.172 0.308
C -3.418 -4.241 -0.376
H 2.781 -1.541 -0.195
N 0.073 -0.937 -0.645
H -1.137 3.293 2.478
H 4.021 -1.399 -1.427

O=C(N[C@@H]1CCCc2ccccc21)N[C@H]1OC[C@@H]2CCCC[C@@H]21, C19H26N2O2

Rotational constants (GHz): 0.539, 0.124, 0.117

49
O=C(N[C@@H]1CCCc2ccccc21)N[C@H]1OC[C@@H]2CCCC[C@@H]21 C19H26N2O2
H -1.281 -0.848 2.420
C -2.428 3.850 1.993
H 2.632 -1.560 -5.438
O -2.983 -0.958 0.318
C -1.057 -0.019 3.077
H -0.380 0.776 0.120
C -1.431 3.776 3.140
C -1.909 -0.537 -0.080
O 0.975 -0.186 -1.078
H -0.506 4.279 2.839
C -1.963 2.949 0.860
N -1.372 0.665 0.275
H -1.803 4.310 4.015
C 1.458 -2.425 -1.743
N -1.119 -1.280 -0.944
H 1.635 -2.926 -4.963
C 2.167 -2.048 -4.581
H -2.581 3.065 -0.030
C 1.927 -1.244 -0.886
H -0.939 3.218 0.582
H -0.343 2.928 5.440
H -2.532 4.879 1.649
C 1.182 -1.099 -3.911
H -1.614 -2.083 -1.296
H -3.413 3.523 2.337
C 0.480 -1.751 -2.721
H 2.164 -4.165 -2.771
C -1.363 1.281 2.662
H -0.271 -2.459 -3.079
H 3.770 -1.613 -3.226
C -0.225 0.807 5.175
H -3.033 1.154 1.344
C -0.539 2.096 4.775
C 2.579 -3.222 -2.406
C -0.491 -0.259 4.319
H -0.535 0.170 -2.355
C -1.996 1.490 1.293
H 3.329 -3.485 -1.656
H 2.901 -0.865 -1.199
C 3.225 -2.493 -3.579
H 0.432 -0.747 -4.621
H 3.957 -3.146 -4.055
H -0.266 -1.272 4.623
C -1.111 2.352 3.526
H 0.215 0.631 6.146
H 1.726 -0.217 -3.560
C -0.129 -0.690 -1.818
H 0.884 -3.097 -1.104
H 1.975 -1.504 0.171

O=C(N[C@@H]1CCCc2ccccc21)N[C@H]1OC[C@H]2CCCC[C@@H]21, C19H26N2O2

Rotational constants (GHz): 0.471, 0.130, 0.117

49
O=C(N[C@@H]1CCCc2ccccc21)N[C@H]1OC[C@H]2CCCC[C@@H]21 C19H26N2O2
O 1.918 1.837 2.136
C 3.127 -3.606 -0.262
C -5.416 1.008 0.444
N -0.211 1.308 1.547
H -0.508 1.668 2.437
H -2.638 3.104 0.706
H 2.951 -4.497 0.323
H 3.502 -0.216 -3.609
H -3.069 2.127 -0.693
C -3.169 2.204 0.394
H 3.324 2.235 -0.071
C -3.316 -0.294 0.613
C 3.871 -0.054 -2.595
H -6.447 1.097 0.786
H -0.891 0.766 -0.305
H -5.118 3.139 0.282
C -1.142 0.594 0.746
H -2.459 -2.318 0.661
H 3.624 2.086 -2.533
C -2.393 -1.358 1.171
H 3.469 0.112 1.256
C 3.022 0.148 0.261
H 3.602 -4.673 -2.068
O -1.073 -0.834 0.969
C -2.579 0.967 1.039
C -4.767 -0.241 1.050
H -5.308 -1.136 0.739
H 4.956 0.069 -2.676
C 3.495 -3.703 -1.602
H -2.679 1.054 2.130
H -2.571 -1.512 2.240
C 3.648 1.297 -0.520
H -3.280 -0.348 -0.482
C 3.723 -2.551 -2.338
C 3.590 -1.282 -1.764
C -4.649 2.289 0.779
C 3.219 -1.188 -0.420
H 4.735 1.242 -0.412
H -4.815 -0.195 2.142
H 2.706 -2.266 1.358
N 1.582 0.366 0.421
C 1.162 1.200 1.424
H 0.986 -0.420 0.215
H 2.185 1.184 -2.080
H 4.006 -2.626 -3.380
H -5.453 0.889 -0.642
C 3.274 1.208 -1.990
C 2.992 -2.353 0.317
H -4.720 2.476 1.855

O=C(N[C@@H]1CCCc2ccccc21)N[C@H]1OC[C@H]2CCCC[C@H]21, C19H26N2O2

Rotational constants (GHz): 0.542, 0.134, 0.125

49
O=C(N[C@@H]1CCCc2ccccc21)N[C@H]1OC[C@H]2CCCC[C@H]21 C19H26N2O2
H 1.864 2.219 -2.940
H -4.434 0.761 2.712
H 0.934 -1.543 -3.892
H -0.318 -2.549 5.526
H -4.160 2.457 3.085
O -1.885 -1.335 -1.014
C -1.473 -0.858 4.892
H 2.597 -0.100 -0.047
H -1.712 -0.547 5.901
H 0.197 -3.269 3.205
O 1.320 1.453 -0.558
C -1.972 -0.112 3.821
H 1.953 1.132 -4.926
C 3.124 -0.936 -2.384
C -0.886 -1.651 2.312
C 1.352 0.580 -4.201
C 1.677 1.151 -2.817
H 4.088 -1.240 -1.971
C -3.657 1.508 2.895
H -0.347 0.940 0.505
H -0.082 -0.738 -2.458
C 3.051 -1.246 -3.873
H 3.801 1.091 -2.423
H 3.802 -0.661 -4.413
C -2.826 1.101 4.102
H -0.678 -1.973 1.300
C -0.690 -1.983 4.684
C -2.757 1.614 1.674
C 2.908 0.550 -2.105
C 0.608 1.103 -1.731
C -0.399 -2.385 3.383
H -2.178 1.936 4.385
H 1.582 -1.141 -5.460
H 0.310 0.792 -4.450
C -1.666 -0.508 2.515
H -3.287 2.019 0.813
H 3.275 -2.298 -4.052
N 0.002 -0.205 -1.609
C -1.094 -0.434 -0.783
N -1.176 0.410 0.280
H -0.155 1.877 -1.848
H 3.313 1.520 -0.160
C -2.191 0.249 1.304
H -3.464 0.898 4.963
H 2.357 -1.515 -1.864
H -2.977 -0.353 0.843
C 1.663 -0.905 -4.398
C 2.611 0.829 -0.621
H -1.929 2.295 1.896